**Computed reaction enthalpies from bond strengths (gas phase, 298.15 K, bond dissociation enthalpies in kJ/mol, machine-learned potential, ±1.8 kJ/mol)**

CC(=O)CSCN + hydrogen, [H][H] → ammonia, N + CSCC(C)=O: ΔH -69.6 kJ/mol
  broken: N-C in CC(=O)CSCN 339.2, H-H in hydrogen, [H][H] 435.4
  formed: N-H in ammonia, N 448.6, C-H in CSCC(C)=O 395.6